Enthalpies of homolysis (calculated, gas phase, 298.15 K, some bonds left out, ±2 kJ/mol):

**CCCC=Cc1cccc(C(C)=O)c1**

{"bond": "C-C", "radicals_formed": "methyl radical ([CH3]) + [CH2]CC=Cc1cccc(C(C)=O)c1", "enthalpy_of_homolysis_kj_per_mol": 375.9}
{"bond": "C-C", "radicals_formed": "ethyl radical ([CH2]C) + [CH2]C=Cc1cccc(C(C)=O)c1", "enthalpy_of_homolysis_kj_per_mol": 293.1}
{"bond": "C-C", "radicals_formed": "[CH2]CC + [CH]=Cc1cccc(C(C)=O)c1", "enthalpy_of_homolysis_kj_per_mol": 427.1}
{"bond": "C-C", "radicals_formed": "[CH]=CCCC + CC(=O)c1c[c]ccc1", "enthalpy_of_homolysis_kj_per_mol": 489.0}
{"bond": "C-C", "radicals_formed": "CCCC=Cc1c[c]ccc1 + acetyl radical (C[C]=O)", "enthalpy_of_homolysis_kj_per_mol": 409.2}
{"bond": "C-C", "radicals_formed": "CCCC=Cc1cccc([C]=O)c1 + methyl radical ([CH3])", "enthalpy_of_homolysis_kj_per_mol": 354.9}
{"bond": "C-H", "radicals_formed": "[CH2]CCC=Cc1cccc(C(C)=O)c1 + hydrogen atom ([H])", "enthalpy_of_homolysis_kj_per_mol": 424.0}
{"bond": "C-H", "radicals_formed": "C[CH]CC=Cc1cccc(C(C)=O)c1 + hydrogen atom ([H])", "enthalpy_of_homolysis_kj_per_mol": 414.3}
{"bond": "C-H", "radicals_formed": "CC[CH]C=Cc1cccc(C(C)=O)c1 + hydrogen atom ([H])", "enthalpy_of_homolysis_kj_per_mol": 340.7}
{"bond": "C-H", "radicals_formed": "CCC[C]=Cc1cccc(C(C)=O)c1 + hydrogen atom ([H])", "enthalpy_of_homolysis_kj_per_mol": 451.8}
{"bond": "C-H", "radicals_formed": "CCCC=[C]c1cccc(C(C)=O)c1 + hydrogen atom ([H])", "enthalpy_of_homolysis_kj_per_mol": 435.3}
{"bond": "C-H", "radicals_formed": "CCCC=Cc1[c]ccc(C(C)=O)c1 + hydrogen atom ([H])", "enthalpy_of_homolysis_kj_per_mol": 472.6}
{"bond": "C-H", "radicals_formed": "CCCC=Cc1c[c]cc(C(C)=O)c1 + hydrogen atom ([H])", "enthalpy_of_homolysis_kj_per_mol": 471.8}
{"bond": "C-H", "radicals_formed": "CCCC=Cc1cc[c]c(C(C)=O)c1 + hydrogen atom ([H])", "enthalpy_of_homolysis_kj_per_mol": 469.3}
{"bond": "C-H", "radicals_formed": "[CH2]C(=O)c1cccc(C=CCCC)c1 + hydrogen atom ([H])", "enthalpy_of_homolysis_kj_per_mol": 404.2}
{"bond": "C-H", "radicals_formed": "CCCC=Cc1[c]c(C(C)=O)ccc1 + hydrogen atom ([H])", "enthalpy_of_homolysis_kj_per_mol": 464.9}

**O=[N+]([O-])c1ccc(C(=S)CCCl)cc1**

{"bond": "C-C", "radicals_formed": "O=[N+]([O-])c1cc[c]cc1 + S=[C]CCCl", "enthalpy_of_homolysis_kj_per_mol": 408.2}
{"bond": "C-C", "radicals_formed": "O=[N+]([O-])c1ccc([C]=S)cc1 + [CH2]CCl", "enthalpy_of_homolysis_kj_per_mol": 343.4}
{"bond": "C-C", "radicals_formed": "[CH2]C(=S)c1ccc([N+](=O)[O-])cc1 + [CH2]Cl", "enthalpy_of_homolysis_kj_per_mol": 292.5}
{"bond": "C-Cl", "radicals_formed": "[CH2]CC(=S)c1ccc([N+](=O)[O-])cc1 + chlorine atom ([Cl])", "enthalpy_of_homolysis_kj_per_mol": 352.3}
{"bond": "C-H", "radicals_formed": "O=[N+]([O-])c1[c]cc(C(=S)CCCl)cc1 + hydrogen atom ([H])", "enthalpy_of_homolysis_kj_per_mol": 483.8}
{"bond": "C-H", "radicals_formed": "O=[N+]([O-])c1c[c]c(C(=S)CCCl)cc1 + hydrogen atom ([H])", "enthalpy_of_homolysis_kj_per_mol": 477.5}
{"bond": "C-H", "radicals_formed": "O=[N+]([O-])c1ccc(C(=S)[CH]CCl)cc1 + hydrogen atom ([H])", "enthalpy_of_homolysis_kj_per_mol": 340.7}
{"bond": "C-H", "radicals_formed": "O=[N+]([O-])c1ccc(C(=S)C[CH]Cl)cc1 + hydrogen atom ([H])", "enthalpy_of_homolysis_kj_per_mol": 408.5}